Calculated positions (Å), relaxed molecules. Atoms in the order of the SMILES, hydrogens last

# CP(C)[C@H]1C[C@H]1CO

atom x y z
C1 -1.66 -1.59 -0.33
P2 -0.62 -0.21 -0.94
C3 0.18 -1.02 -2.37
C4 0.73 -0.29 0.27
C5 1.74 0.85 0.36
C6 0.76 0.63 1.47
C7 -0.33 1.64 1.76
O8 -0.60 2.54 0.70
H9 -1.08 -2.50 -0.18
H10 -2.11 -1.30 0.62
H11 -2.46 -1.78 -1.04
H12 0.61 -1.98 -2.09
H13 -0.56 -1.18 -3.16
H14 0.96 -0.38 -2.76
H15 1.14 -1.28 0.43
H16 1.56 1.71 -0.26
H17 2.77 0.58 0.51
H18 1.15 0.16 2.37
H19 -0.01 2.26 2.59
H20 -1.24 1.12 2.07
H21 -0.94 2.02 -0.04

# NCC/C(O)=C\S

atom x y z
N1 -1.98 -1.01 -0.33
C2 -0.56 -1.23 -0.65
C3 0.17 0.10 -0.75
C4 0.26 0.83 0.56
O5 -0.90 0.93 1.26
C6 1.36 1.39 1.07
S7 2.89 1.50 0.20
H8 -2.43 -1.87 -0.07
H9 -2.46 -0.66 -1.15
H10 -0.41 -1.80 -1.57
H11 -0.13 -1.81 0.17
H12 1.18 -0.05 -1.14
H13 -0.36 0.73 -1.47
H14 -1.55 0.33 0.85
H15 1.29 1.90 2.02
H16 3.63 0.73 1.00

C4=C6 E: O5 and S7 on opposite sides

# C#CCSSCc1ccc([N+](=O)[O-])cc1

atom x y z
C1 -1.20 3.00 -2.63
C2 -0.91 2.68 -1.50
C3 -0.62 2.28 -0.14
S4 -2.21 1.89 0.69
S5 -1.60 1.30 2.53
C6 -1.41 -0.52 2.34
C7 -0.42 -0.88 1.29
C8 -0.86 -1.24 0.01
C9 0.06 -1.49 -1.00
C10 1.41 -1.39 -0.72
N11 2.38 -1.66 -1.78
O12 1.95 -1.96 -2.88
O13 3.57 -1.56 -1.50
C14 1.88 -1.05 0.55
C15 0.95 -0.80 1.54
H16 -1.44 3.29 -3.62
H17 0.01 1.39 -0.12
H18 -0.13 3.08 0.41
H19 -2.39 -0.94 2.13
H20 -1.09 -0.85 3.33
H21 -1.91 -1.30 -0.19
H22 -0.26 -1.76 -2.00
H23 2.94 -0.99 0.72
H24 1.29 -0.51 2.53

# C=C/N=C\C=C/S

atom x y z
C1 2.57 0.63 1.90
C2 1.48 0.24 1.23
N3 1.09 0.94 0.08
C4 0.05 0.57 -0.58
C5 -0.85 -0.54 -0.34
C6 -1.93 -0.78 -1.10
S7 -2.42 0.19 -2.47
H8 2.88 0.10 2.79
H9 3.14 1.48 1.56
H10 0.91 -0.61 1.57
H11 -0.18 1.18 -1.45
H12 -0.67 -1.21 0.49
H13 -2.57 -1.62 -0.87
H14 -3.47 -0.57 -2.80

N3=C4 Z: C2 and C5 on the same side
C5=C6 Z: C4 and S7 on the same side